Bonds broken and formed, computed (gas phase, 298.15 K, bond dissociation enthalpies in kcal/mol, ±0.5 kcal/mol)

O=C1OC(C2CC2)CC1Br + hydrogen chloride, Cl -> O=C1OC(C2CC2)CC1(Cl)Br + hydrogen, [H][H]
Broken: C-H in O=C1OC(C2CC2)CC1Br 92.5, Cl-H in hydrogen chloride, Cl 103.0
Formed: C-Cl in O=C1OC(C2CC2)CC1(Cl)Br 72.0, H-H in hydrogen, [H][H] 104.1
ΔH = 195.5 - 176.1 = 19.4 kcal/mol

O=NCCBr + bromine, BrBr -> O=NC(Br)CBr + hydrogen bromide, Br
Broken: C-H in O=NCCBr 69.7, Br-Br in bromine, BrBr 46.0
Formed: C-Br in O=NC(Br)CBr 38.3, H-Br in hydrogen bromide, Br 87.2
ΔH = 115.7 - 125.5 = -9.8 kcal/mol